# Bond dissociation enthalpies of C#Cc1cc([N+](=O)[O-])[nH]n1 (computed, gas phase, 298.15 K, from a machine-learned potential, ±0.5 kcal/mol)

bond	radicals formed	bond dissociation enthalpy (kcal/mol)
C-C	[C]#C + O=[N+]([O-])c1c[c]n[nH]1	143.5
C-H	[C]#Cc1cc([N+](=O)[O-])[nH]n1 + [H] (hydrogen atom)	132.7
C-H	C#Cc1[c]c([N+](=O)[O-])[nH]n1 + [H] (hydrogen atom)	123.3
N-H	C#CC1=N[N]C([N+](=O)[O-])=C1 + [H] (hydrogen atom)	107.2
C-N	C#Cc1c[c][nH]n1 + O=[N+][O-]	75.4